## Electron affinities of radicals, calculated (gas phase, 298.15 K, ±2 kJ/mol)

radical	anion	electron affinity (kJ/mol)
[NH]Cc1ccc(O)cn1	[NH-]Cc1ccc(O)cn1	97
NCc1ccc([O])cn1	NCc1ccc([O-])cn1	249